Distorted molecules, calculated positions (nm) and forces (kJ/mol/nm, ±9). Atoms in the order of the SMILES, hydrogens last

C#CCC#CN(C)C:

Energy above the relaxed shape: 824.9 kJ/mol

atom,x (nm),y (nm),z (nm),Fx (kJ/mol/nm),Fy (kJ/mol/nm),Fz (kJ/mol/nm)
C1,-0.0798,-0.0656,-0.3916,3145,-2372,5486
C2,-0.0203,-0.1094,-0.2874,-3597,865,-5488
C3,0.0233,-0.1855,-0.1696,-7071,127,-2354
C4,0.0108,-0.0956,-0.0719,915,8499,14412
C5,0.0244,-0.0320,0.0520,-1774,-8780,-12907
N6,0.0293,0.0212,0.1669,-3404,3400,2840
C7,-0.1209,0.0814,0.2177,2939,-5211,-13635
C8,0.0974,0.1383,0.1375,9846,-650,8229
H9,-0.1086,-0.0086,-0.4718,-541,863,-1288
H10,-0.0342,-0.2734,-0.1455,-536,-432,-463
H11,0.1078,-0.2125,-0.1946,8484,-2752,-1492
H12,-0.1436,0.1489,0.1469,-809,2425,-2090
H13,-0.1078,0.1093,0.2965,2348,5298,15254
H14,-0.1692,-0.0012,0.2019,-3329,-4212,-144
H15,0.0918,0.2132,0.0732,-1797,2728,-3053
H16,0.2283,0.1013,0.1186,-3532,924,199
H17,0.1326,0.1880,0.2623,-1287,-723,-3507

O=[N+]([O-])c1ccc(/C=C\C=C\C(F)F)cc1:

Energy above the relaxed shape: 589.7 kJ/mol

atom,x (nm),y (nm),z (nm),Fx (kJ/mol/nm),Fy (kJ/mol/nm),Fz (kJ/mol/nm)
O1,0.1573,-0.5118,0.0289,-2821,2219,3610
N2,0.0799,-0.4289,0.1001,1328,934,-4375
O3,0.0226,-0.4363,0.2042,509,-1688,911
C4,0.0459,-0.2847,0.0204,3992,-8482,1254
C5,-0.0354,-0.2034,0.0803,-1640,-3472,5488
C6,-0.0658,-0.1044,0.0110,-4994,10127,-1097
C7,-0.0037,-0.0661,-0.1095,-3253,1497,2796
C8,-0.0376,0.0423,-0.1894,-498,8490,2109
C9,-0.0373,0.1894,-0.1299,-2011,-4290,-6312
C10,-0.0238,0.2193,0.0029,-1451,4171,194
C11,-0.0599,0.3498,0.0408,2496,-4305,2955
C12,-0.0330,0.3831,0.1918,1409,-1310,-4552
F13,-0.1459,0.4291,0.2337,-1817,1129,2285
F14,0.0621,0.4805,0.1892,-20,305,859
C15,0.0814,-0.1480,-0.1537,4811,-7882,-5965
C16,0.1006,-0.2914,-0.0974,2434,5236,-3676
H17,-0.0869,-0.2376,0.1698,287,396,-21
H18,-0.1461,-0.0250,0.0570,1707,-1973,-1303
H19,-0.0464,0.0402,-0.2948,-18,-365,-741
H20,-0.0778,0.2744,-0.2075,1297,-2123,1949
H21,-0.0013,0.1434,0.0698,767,-936,1328
H22,-0.1014,0.4166,-0.0270,-446,1315,-820
H23,0.0087,0.2941,0.2452,-626,847,19
H24,0.1115,-0.1362,-0.2667,68,-70,2300
H25,0.1846,-0.3514,-0.1409,-1511,230,805

O=CN(CCc1ccccc1)CC(F)(F)F:

Energy above the relaxed shape: 37.1 kJ/mol

atom,x (nm),y (nm),z (nm),Fx (kJ/mol/nm),Fy (kJ/mol/nm),Fz (kJ/mol/nm)
O1,0.0134,-0.0809,-0.3430,-2,-8,-9
C2,0.0639,-0.0015,-0.2665,-9,30,-6
N3,0.0921,-0.0282,-0.1362,11,-27,6
C4,0.0569,-0.1591,-0.0824,-1,14,12
C5,-0.0921,-0.1697,-0.0489,-29,32,-24
C6,-0.1343,-0.0636,0.0489,64,-261,-379
C7,-0.1054,-0.0765,0.1849,179,-1203,-2066
C8,-0.1376,0.0268,0.2636,1367,-632,6391
C9,-0.1950,0.1429,0.2284,-904,1478,-1495
C10,-0.2251,0.1565,0.0934,-214,363,-246
C11,-0.1950,0.0538,0.0044,8,-19,12
C12,0.1463,0.0741,-0.0510,24,4,0
C13,0.2965,0.0629,-0.0341,-20,-19,-19
F14,0.3325,-0.0536,0.0210,4,5,-4
F15,0.3413,0.1606,0.0452,7,16,13
F16,0.3601,0.0728,-0.1510,-4,3,2
H17,0.0913,0.1009,-0.2961,2,-15,5
H18,0.0833,-0.2339,-0.1570,1,4,3
H19,0.1174,-0.1759,0.0065,1,-2,-10
H20,-0.1491,-0.1610,-0.1413,3,-10,-18
H21,-0.1104,-0.2690,-0.0076,-2,-7,3
H22,-0.0588,-0.1674,0.2209,-48,153,144
H23,-0.1123,0.0140,0.3791,-517,262,-2350
H24,-0.2183,0.2225,0.2976,86,-157,88
H25,-0.2723,0.2468,0.0573,-9,-4,-61
H26,-0.2189,0.0644,-0.1007,6,0,2
H27,0.1007,0.0703,0.0478,-5,4,9
H28,0.1264,0.1724,-0.0935,3,-1,0

COCC(=O)C(=O)C[Si](C)(C)C:

Energy above the relaxed shape: 50.4 kJ/mol

atom,x (nm),y (nm),z (nm),Fx (kJ/mol/nm),Fy (kJ/mol/nm),Fz (kJ/mol/nm)
C1,-0.0645,-0.3338,-0.2170,-408,-114,75
O2,-0.1869,-0.2640,-0.2267,-602,666,775
C3,-0.2100,-0.1768,-0.1166,-588,-1082,165
C4,-0.1315,-0.0490,-0.1232,-345,-671,-39
O5,-0.0561,-0.0260,-0.2140,409,521,-186
C6,-0.1534,0.0451,-0.0044,1650,862,-1105
O7,-0.2303,0.0126,0.0810,-1010,-302,1094
C8,-0.0666,0.1668,-0.0053,-496,-159,2564
Si9,0.0965,0.1388,0.0957,-1346,-1881,-91
C10,0.2124,0.2723,0.0674,-2702,3150,-1247
C11,0.1694,-0.0238,0.0372,1309,-90,96
C12,0.0466,0.1223,0.2740,-282,-483,286
H13,-0.0628,-0.3978,-0.3053,186,-103,324
H14,0.0168,-0.2635,-0.2213,549,156,-5
H15,-0.0592,-0.3913,-0.1224,-22,74,-478
H16,-0.3185,-0.1527,-0.1112,651,-156,-209
H17,-0.1878,-0.2277,-0.0196,-44,271,-510
H18,-0.1195,0.2480,0.0485,239,-284,-470
H19,-0.0390,0.1907,-0.1023,350,620,-1798
H20,0.2996,0.2701,0.1207,2159,-171,1273
H21,0.2316,0.2877,-0.0389,211,-210,3
H22,0.1562,0.3705,0.0966,969,-1460,-285
H23,0.1897,-0.0213,-0.0726,-127,-99,769
H24,0.1060,-0.1101,0.0602,70,126,-88
H25,0.2689,-0.0403,0.0913,-1192,147,-727
H26,-0.0311,0.0438,0.2910,529,581,-268
H27,0.0076,0.2166,0.3122,-30,20,82
H28,0.1338,0.0947,0.3342,-86,68,3

C#CCC(O)(O)Cc1ccc(F)cc1:

Energy above the relaxed shape: 104.0 kJ/mol

atom,x (nm),y (nm),z (nm),Fx (kJ/mol/nm),Fy (kJ/mol/nm),Fz (kJ/mol/nm)
C1,0.1306,0.3914,0.2383,8,-37,-25
C2,0.1633,0.2962,0.1719,-12,45,24
C3,0.1961,0.1816,0.0877,5,-8,10
C4,0.0712,0.1001,0.0526,-95,-221,-95
O5,-0.0301,0.1821,0.0005,-31,22,1
O6,0.0301,0.0394,0.1722,6,10,38
C7,0.1034,-0.0033,-0.0555,-462,-1608,590
C8,-0.0105,-0.1134,-0.0729,292,12466,-6150
C9,-0.0130,-0.2233,-0.0178,401,-7822,4263
C10,-0.1190,-0.3113,-0.0373,-1142,-742,-331
C11,-0.2221,-0.2724,-0.1205,503,-707,667
F12,-0.3249,-0.3565,-0.1404,-41,34,-43
C13,-0.2231,-0.1496,-0.1844,258,965,-340
C14,-0.1166,-0.0630,-0.1636,199,-2122,1214
H15,0.1041,0.4747,0.2985,2,1,1
H16,0.2670,0.1165,0.1387,-14,10,-16
H17,0.2417,0.2165,-0.0049,6,2,-2
H18,-0.0463,0.2514,0.0655,-2,14,1
H19,-0.0473,-0.0142,0.1519,10,21,-7
H20,0.1285,0.0506,-0.1468,-283,-260,-118
H21,0.1917,-0.0586,-0.0232,170,179,34
H22,0.0688,-0.2522,0.0467,-23,-179,88
H23,-0.1220,-0.4082,0.0102,-33,12,-21
H24,-0.3059,-0.1234,-0.2486,-48,-23,-20
H25,-0.1162,0.0339,-0.2114,326,-52,237

O=C(CCF)C(=O)CB(O)O:

Energy above the relaxed shape: 17.3 kJ/mol

atom,x (nm),y (nm),z (nm),Fx (kJ/mol/nm),Fy (kJ/mol/nm),Fz (kJ/mol/nm)
O1,-0.1433,-0.0942,-0.0243,-1310,-13,-985
C2,-0.0442,-0.0884,0.0422,576,-440,749
C3,0.0350,-0.2109,0.0772,755,1111,99
C4,0.1639,-0.2159,-0.0010,853,192,239
F5,0.1386,-0.2174,-0.1355,-401,-162,-688
C6,0.0029,0.0455,0.0953,667,450,-50
O7,0.1107,0.0496,0.1511,-22,-24,152
C8,-0.0810,0.1648,0.0682,-172,323,-620
B9,-0.0770,0.2170,-0.0848,-1297,-1747,-631
O10,-0.1318,0.1407,-0.1872,132,-550,1021
O11,-0.0329,0.3392,-0.1144,481,929,-140
H12,0.0606,-0.2068,0.1831,-66,-223,-12
H13,-0.0216,-0.2958,0.0496,-717,-850,34
H14,0.2187,-0.3064,0.0235,24,-101,52
H15,0.2289,-0.1300,0.0147,-123,4,360
H16,-0.0460,0.2474,0.1281,26,66,424
H17,-0.1860,0.1407,0.0894,189,133,-27
H18,-0.1632,0.0524,-0.1551,419,1106,-311
H19,-0.0413,0.3616,-0.2081,-12,-204,333

CC(=O)C[C@H](CBr)C(=O)O:

Energy above the relaxed shape: 24.8 kJ/mol

atom,x (nm),y (nm),z (nm),Fx (kJ/mol/nm),Fy (kJ/mol/nm),Fz (kJ/mol/nm)
C1,-0.1647,0.1912,0.1658,1434,654,-1384
C2,-0.1364,0.0673,0.0819,745,1369,-654
O3,-0.2163,-0.0210,0.0711,-730,-1036,97
C4,-0.0074,0.0691,-0.0010,1073,-208,1564
C5,0.0230,-0.0634,-0.0727,-1706,1140,206
C6,0.0499,-0.1766,0.0219,-358,-484,992
Br7,0.2137,-0.1520,0.1290,-273,-19,-319
C8,0.1270,-0.0459,-0.1774,1124,741,112
O9,0.1827,0.0578,-0.2067,-537,-421,79
O10,0.1606,-0.1625,-0.2325,872,-179,-1003
H11,-0.2593,0.1807,0.2116,-930,57,416
H12,-0.1587,0.2844,0.0994,-174,-1236,896
H13,-0.0858,0.2004,0.2404,-56,116,66
H14,-0.0108,0.1536,-0.0668,-222,309,-688
H15,0.0785,0.0980,0.0665,-743,-454,-478
H16,-0.0717,-0.0896,-0.1254,501,-109,210
H17,0.0611,-0.2692,-0.0316,269,-279,-100
H18,-0.0309,-0.1900,0.0967,507,315,-589
H19,0.2353,-0.1417,-0.2940,-794,-279,576

O=[N+]([O-])COCOCOc1ccccc1:

Energy above the relaxed shape: 963.6 kJ/mol

atom,x (nm),y (nm),z (nm),Fx (kJ/mol/nm),Fy (kJ/mol/nm),Fz (kJ/mol/nm)
O1,0.3454,0.3036,0.1514,-819,-2952,2603
N2,0.2202,0.2741,0.1781,7397,4159,-4643
O3,0.1517,0.3424,0.1138,-6147,1229,-1631
C4,0.1837,0.1960,0.2853,-785,-10558,-5557
O5,0.0584,0.1378,0.2715,-1251,2405,1692
C6,0.0424,0.0159,0.2037,6759,1004,-374
O7,0.0909,0.0385,0.0640,-4559,1440,1159
C8,-0.0277,0.1181,-0.0052,914,-7984,442
O9,-0.1556,0.0190,-0.0223,3780,5789,3452
C10,-0.1273,-0.0811,-0.0966,-604,-672,-3139
C11,-0.2477,-0.1326,-0.1446,12815,-3692,-5176
C12,-0.2343,-0.2455,-0.2168,-13388,65,1805
C13,-0.1337,-0.2773,-0.2785,7480,-6973,-8933
C14,-0.0226,-0.2116,-0.2559,8808,987,176
C15,-0.0056,-0.1121,-0.1557,-1128,-1011,-1087
H16,0.2118,0.2540,0.3535,1028,3718,6891
H17,0.2485,0.0972,0.2678,-78,2303,1065
H18,-0.0605,0.0072,0.2166,-1491,-1565,-218
H19,0.1369,-0.0544,0.2525,-3192,952,-1397
H20,-0.0729,0.1937,0.0349,-1862,4016,3457
H21,0.0160,0.1453,-0.0920,920,270,-3010
H22,-0.3188,-0.1185,-0.0986,-12469,3010,7426
H23,-0.3407,-0.2962,-0.2444,2442,825,690
H24,-0.1144,-0.3638,-0.3748,-1310,2269,3131
H25,0.0886,-0.2548,-0.3096,-3396,1510,1367
H26,0.0834,-0.0556,-0.1336,136,-544,-190